Conformers, computed (gas phase, atoms numbered as in the SMILES, hydrogens last, machine-learned potential, ±0.1 kcal/mol)

CCc1cc(C)oc1C(C)(C)C

| conformer | shape | energy above the lowest (kcal/mol) |
| --- | --- | --- |
| 1 | C1-C2-C3-C4 -84°; O7-C8-C9-C10 -174° | 0.00 |
| 2 | C1-C2-C3-C4 1°; O7-C8-C9-C10 -47° | 1.00 |

CCc1cc(C)oc1CO

| conformer | shape | energy above the lowest (kcal/mol) |
| --- | --- | --- |
| 1 | C1-C2-C3-C4 -68°; O7-C8-C9-O10 73°; C8-C9-O10-H22 -56° | 0.00 |
| 2 | C1-C2-C3-C4 65°; O7-C8-C9-O10 73°; C8-C9-O10-H22 -54° | 0.08 |
| 3 | C1-C2-C3-C4 -64°; O7-C8-C9-O10 -80°; C8-C9-O10-H22 170° | 1.56 |

CCc1cc(CO)oc1S

| conformer | shape | energy above the lowest (kcal/mol) |
| --- | --- | --- |
| 1 | C1-C2-C3-C4 -62°; C4-C5-C6-O7 -113°; C5-C6-O7-H19 -57°; O8-C9-S10-H20 77° | 0.00 |
| 2 | C1-C2-C3-C4 78°; C4-C5-C6-O7 -112°; C5-C6-O7-H19 -58°; O8-C9-S10-H20 76° | 0.01 |
| 3 | C1-C2-C3-C4 -74°; C4-C5-C6-O7 111°; C5-C6-O7-H19 59°; O8-C9-S10-H20 84° | 0.08 |
| 4 | C1-C2-C3-C4 -11°; C4-C5-C6-O7 -111°; C5-C6-O7-H19 -59°; O8-C9-S10-H20 -87° | 1.13 |
| 5 | C1-C2-C3-C4 74°; C4-C5-C6-O7 -1°; C5-C6-O7-H19 180°; O8-C9-S10-H20 80° | 1.51 |

CCc1cc(N(C)C)c(C(F)(F)F)o1

| conformer | shape | energy above the lowest (kcal/mol) |
| --- | --- | --- |
| 1 | C1-C2-C3-C4 -120°; C4-C5-N6-C7 -126°; C5-C9-C10-F11 -93° | 0.00 |
| 2 | C1-C2-C3-C4 -121°; C4-C5-N6-C7 -6°; C5-C9-C10-F11 -28° | 0.02 |
| 3 | C1-C2-C3-C4 -119°; C4-C5-N6-C7 -144°; C5-C9-C10-F11 162° | 0.25 |

CCc1ccoc1C(F)(F)F

| conformer | shape | energy above the lowest (kcal/mol) |
| --- | --- | --- |
| 1 | C1-C2-C3-C4 -79°; O6-C7-C8-F9 -70° | 0.00 |
| 2 | C1-C2-C3-C4 -64°; O6-C7-C8-F9 -125° | 0.65 |

CCc1coc(S)c1

| conformer | shape | energy above the lowest (kcal/mol) |
| --- | --- | --- |
| 1 | C1-C2-C3-C4 116°; O5-C6-S7-H15 -75° | 0.00 |
| 2 | C1-C2-C3-C4 -116°; O5-C6-S7-H15 -174° | 1.81 |